Relaxed molecules, computed positions (Å). Atoms in the order of the SMILES, hydrogens last

Positions:
C1 -2.761 1.644 -1.788
C2 -1.384 1.477 -1.161
C3 -0.501 2.682 -1.460
C4 -1.531 1.263 0.352
C5 -0.224 0.970 1.026
N6 0.406 1.792 1.787
O7 -0.255 3.016 1.919
C8 0.449 -0.336 0.823
C9 -0.242 -1.420 0.283
C10 0.383 -2.651 0.107
C11 1.712 -2.803 0.465
C12 2.406 -4.123 0.315
F13 1.690 -4.996 -0.398
F14 2.645 -4.690 1.508
F15 3.593 -3.992 -0.290
C16 2.423 -1.726 0.993
C17 1.799 -0.504 1.166
H18 -2.685 1.781 -2.867
H19 -3.394 0.777 -1.599
H20 -3.261 2.522 -1.375
H21 -0.912 0.588 -1.589
H22 -0.951 3.590 -1.055
H23 0.489 2.576 -1.017
H24 -0.380 2.810 -2.536
H25 -2.218 0.434 0.536
H26 -1.972 2.151 0.800
H27 0.313 3.482 2.537
H28 -1.278 -1.319 -0.002
H29 -0.166 -3.483 -0.308
H30 3.464 -1.845 1.257
H31 2.343 0.335 1.569

Bonds of each atom but hydrogen, with their lengths:
C1: C2 1.522, H18 1.090, H19 1.090, H20 1.092
C2: C1 1.522, C3 1.524, C4 1.535, H21 1.094
C3: C2 1.524, H22 1.091, H23 1.090, H24 1.090
C4: C2 1.535, C5 1.499, H25 1.092, H26 1.088
C5: C4 1.499, N6 1.285, C8 1.483
N6: C5 1.285, O7 1.397
O7: N6 1.397, H27 0.960
C8: C5 1.483, C9 1.394, C17 1.403
C9: C8 1.394, C10 1.392, H28 1.079
C10: C9 1.392, C11 1.385, H29 1.080
C11: C10 1.385, C12 1.499, C16 1.394
C12: C11 1.499, F13 1.335, F14 1.342, F15 1.339
F13: C12 1.335
F14: C12 1.342
F15: C12 1.339
C16: C11 1.394, C17 1.383, H30 1.081
C17: C8 1.403, C16 1.383, H31 1.078

Double bond: C5=N6
Aromatic bonds: C8:C9, C8:C17, C9:C10, C10:C11, C11:C16, C16:C17

SMILES: CC(C)C/C(=N\O)c1ccc(C(F)(F)F)cc1

---

Positions:
O1 -0.190 -1.735 1.543
C2 -0.110 -0.784 0.570
C3 0.279 0.480 0.752
Si4 0.420 1.837 -0.509
C5 -0.534 -1.415 -0.718
F6 -0.483 -0.501 -1.748
H7 0.072 -1.344 2.380
H8 0.547 0.745 1.773
H9 -0.873 2.187 -1.123
H10 1.403 1.539 -1.566
H11 0.902 3.018 0.237
H12 0.125 -2.248 -0.961
H13 -1.556 -1.783 -0.632

Bonds of each atom but hydrogen, with their lengths:
O1: C2 1.363, H7 0.960
C2: O1 1.363, C3 1.335, C5 1.496
C3: C2 1.335, Si4 1.858, H8 1.088
Si4: C3 1.858, H9 1.474, H10 1.474, H11 1.478
C5: C2 1.496, F6 1.378, H12 1.090, H13 1.090
F6: C5 1.378

Double bond: C2=C3

SMILES: O/C(=C/[SiH3])CF

---

Positions:
O1 0.190 2.502 1.194
N2 -0.620 1.965 0.474
O3 -1.351 2.510 -0.340
C4 -0.815 0.446 0.580
C5 -0.744 -0.174 -0.781
C6 0.224 -1.047 -1.039
C7 1.304 -1.270 -0.029
O8 1.360 -0.186 0.879
O9 0.045 -0.113 1.498
H10 -1.807 0.343 1.018
H11 -1.519 0.080 -1.487
H12 0.265 -1.584 -1.976
H13 2.288 -1.258 -0.498
H14 1.180 -2.216 0.506

Bonds of each atom but hydrogen, with their lengths:
O1: N2 1.209
N2: O1 1.209, O3 1.222, C4 1.535
O3: N2 1.222
C4: N2 1.535, C5 1.497, O9 1.377, H10 1.089
C5: C4 1.497, C6 1.329, H11 1.079
C6: C5 1.329, C7 1.495, H12 1.081
C7: C6 1.495, O8 1.415, H13 1.090, H14 1.094
O8: C7 1.415, O9 1.455
O9: C4 1.377, O8 1.455

Double bonds: O1=N2, C5=C6

SMILES: O=[N+]([O-])[C@H]1C=CCOO1

---

Positions:
N1 1.046 -3.362 0.801
C2 1.527 -1.987 0.685
C3 0.536 -1.134 -0.083
C4 -0.821 -0.982 0.614
C5 -1.388 0.295 0.005
C6 -0.183 1.239 -0.020
C7 -0.308 2.366 -1.026
N8 -1.423 3.247 -0.682
C9 1.022 0.315 -0.295
H10 1.725 -3.934 1.285
H11 0.202 -3.387 1.358
H12 1.714 -1.505 1.655
H13 2.479 -2.010 0.150
H14 0.368 -1.610 -1.052
H15 -1.468 -1.849 0.480
H16 -0.667 -0.837 1.689
H17 -2.235 0.698 0.559
H18 -1.718 0.094 -1.020
H19 -0.082 1.688 0.972
H20 0.605 2.965 -1.018
H21 -0.394 1.923 -2.027
H22 -2.297 2.744 -0.759
H23 -1.477 4.018 -1.334
H24 1.851 0.548 0.375
H25 1.391 0.453 -1.313

Bonds of each atom but hydrogen, with their lengths:
N1: C2 1.461, H10 1.011, H11 1.012
C2: N1 1.461, C3 1.516, H12 1.099, H13 1.092
C3: C2 1.516, C4 1.533, C9 1.543, H14 1.093
C4: C3 1.533, C5 1.524, H15 1.090, H16 1.096
C5: C4 1.524, C6 1.531, H17 1.089, H18 1.095
C6: C5 1.531, C7 1.516, C9 1.543, H19 1.094
C7: C6 1.516, N8 1.462, H20 1.092, H21 1.098
N8: C7 1.462, H22 1.011, H23 1.011
C9: C3 1.543, C6 1.543, H24 1.091, H25 1.092

SMILES: NC[C@H]1CC[C@H](CN)C1

---

Positions:
C1 -1.848 0.367 -2.360
C2 -1.085 0.175 -1.265
C3 0.343 0.466 -1.364
C4 1.224 0.323 -0.363
N5 2.580 0.612 -0.485
C6 3.457 0.463 0.559
C7 4.887 0.829 0.257
O8 3.101 0.066 1.651
Si9 -1.891 -0.445 0.322
C10 -1.140 -2.078 0.837
C11 -1.685 0.820 1.683
C12 -3.714 -0.698 0.006
H13 -1.420 0.727 -3.289
H14 -2.911 0.174 -2.361
H15 0.701 0.827 -2.326
H16 0.962 -0.027 0.624
H17 2.927 0.945 -1.366
H18 5.188 1.626 0.934
H19 5.040 1.153 -0.770
H20 5.516 -0.034 0.460
H21 -0.093 -1.990 1.125
H22 -1.684 -2.487 1.690
H23 -1.202 -2.803 0.023
H24 -2.126 1.773 1.389
H25 -0.639 1.000 1.933
H26 -2.189 0.483 2.591
H27 -3.892 -1.447 -0.767
H28 -4.197 -1.045 0.921
H29 -4.206 0.228 -0.296

Bonds of each atom but hydrogen, with their lengths:
C1: C2 1.348, H13 1.084, H14 1.080
C2: C1 1.348, C3 1.461, Si9 1.885
C3: C2 1.461, C4 1.341, H15 1.088
C4: C3 1.341, N5 1.392, H16 1.079
N5: C4 1.392, C6 1.372, H17 1.004
C6: N5 1.372, C7 1.507, O8 1.215
C7: C6 1.507, H18 1.088, H19 1.088, H20 1.087
O8: C6 1.215
Si9: C2 1.885, C10 1.870, C11 1.869, C12 1.867
C10: Si9 1.870, H21 1.089, H22 1.091, H23 1.092
C11: Si9 1.869, H24 1.090, H25 1.090, H26 1.092
C12: Si9 1.867, H27 1.091, H28 1.091, H29 1.091

Double bonds: C1=C2, C3=C4, C6=O8

SMILES: C=C(/C=C/NC(C)=O)[Si](C)(C)C

---

Positions:
C1 0.956 -2.440 1.579
C2 0.299 -2.144 0.231
C3 0.696 -3.200 -0.797
C4 0.674 -0.775 -0.250
C5 -0.189 0.220 -0.473
C6 0.195 1.561 -0.953
C7 -0.803 2.412 -1.700
C8 -0.391 2.806 -0.314
C9 -1.350 2.657 0.830
O10 -0.696 2.279 2.031
H11 2.043 -2.395 1.488
H12 0.691 -3.438 1.927
H13 0.650 -1.719 2.335
H14 -0.787 -2.171 0.359
H15 0.214 -3.017 -1.756
H16 1.777 -3.188 -0.956
H17 0.419 -4.198 -0.456
H18 1.734 -0.606 -0.432
H19 -1.246 0.039 -0.298
H20 1.227 1.648 -1.267
H21 -0.451 3.000 -2.533
H22 -1.794 1.998 -1.820
H23 0.292 3.639 -0.226
H24 -1.839 3.606 1.042
H25 -2.133 1.937 0.572
H26 -0.189 1.487 1.836

Bonds of each atom but hydrogen, with their lengths:
C1: C2 1.529, H11 1.092, H12 1.090, H13 1.089
C2: C1 1.529, C3 1.526, C4 1.499, H14 1.094
C3: C2 1.526, H15 1.089, H16 1.093, H17 1.090
C4: C2 1.499, C5 1.336, H18 1.089
C5: C4 1.336, C6 1.475, H19 1.087
C6: C5 1.475, C7 1.509, C8 1.517, H20 1.082
C7: C6 1.509, C8 1.499, H21 1.079, H22 1.081
C8: C6 1.517, C7 1.499, C9 1.500, H23 1.081
C9: C8 1.500, O10 1.419, H24 1.088, H25 1.095
O10: C9 1.419, H26 0.960

Double bond: C4=C5

SMILES: CC(C)/C=C/[C@H]1C[C@H]1CO